# Molecules in contact (calculated, isolated molecules, best geometry found, against the relaxed molecules far apart, machine-learned potential, ±0.4 kJ/mol)

pair	energy gained on contact (kJ/mol)	closest contact
CS(=O)(=O)CO with chloroform, ClC(Cl)Cl	29.1	O···H 2.16 Å
OCCCC=S with dimethylamine, CNC	39.9	H···N 1.85 Å
CP(C)/C=C/O with thiophene, c1ccsc1	23.0	H···C 2.44 Å
CNC(=O)CBr with chloromethane, CCl	17.8	O···H 2.29 Å
pyrrole, c1cc[nH]c1 with hydrogen peroxide, OO	24.9	C···H 2.36 Å
FC(F)(F)C[SiH3] with ammonia, N	17.0	F···H 2.56 Å

17
CS(=O)(=O)CO and ClC(Cl)Cl, energy gained on contact 29.1 kJ/mol
C -1.4260 -2.2173 0.2332
S -0.7960 -0.6310 0.6715
O -1.0866 0.2665 -0.4182
O -1.2094 -0.3022 2.0033
C 0.9818 -0.8654 0.6892
O 1.4612 -1.2249 -0.5676
H -2.4994 -2.0909 0.1151
H -0.9687 -2.5239 -0.7031
H -1.2096 -2.9176 1.0348
H 1.2045 -1.6604 1.3972
H 1.3719 0.0844 1.0649
H 1.3966 -0.4502 -1.1372
Cl 0.2118 4.4077 -1.6658
C 0.4525 2.8534 -0.8889
Cl 0.7556 3.0432 0.8324
Cl 1.7939 1.9838 -1.6567
H -0.4340 2.2449 -1.0040

24
OCCCC=S and CNC, energy gained on contact 39.9 kJ/mol
O -0.2597 0.8274 -1.1216
C 0.3426 1.6612 -0.1554
C -0.7353 2.5126 0.4822
C -1.6945 1.6980 1.3495
C -2.4407 0.6363 0.6077
S -2.7053 -0.8664 1.1484
H 0.2397 -0.0139 -1.1631
H 0.8445 1.0645 0.6156
H 1.0973 2.3062 -0.6177
H -0.2741 3.2865 1.0981
H -1.2871 3.0168 -0.3141
H -2.4493 2.3755 1.7634
H -1.1737 1.2439 2.1932
H -2.8625 0.9422 -0.3466
C 0.2401 -2.5552 -0.3635
N 1.1105 -1.6399 -1.0961
C 2.4422 -1.5731 -0.5064
H -0.7278 -2.6137 -0.8554
H 0.0778 -2.1629 0.6396
H 0.6622 -3.5622 -0.2760
H 1.1904 -1.9572 -2.0534
H 3.0755 -0.9156 -1.0981
H 2.9241 -2.5538 -0.4277
H 2.3631 -1.1572 0.4974

24
CP(C)/C=C/O and c1ccsc1, energy gained on contact 23.0 kJ/mol
C -0.3112 -0.0675 2.9984
P -0.8237 1.4228 2.0484
C 0.8345 2.2013 1.8749
C -0.9845 0.6955 0.4100
C -2.0912 0.8902 -0.3149
O -2.3257 0.4044 -1.5564
H 0.5083 -0.5956 2.5068
H 0.0088 0.2283 3.9976
H -1.1589 -0.7434 3.0973
H 0.7637 3.0610 1.2106
H 1.1785 2.5484 2.8491
H 1.5673 1.5005 1.4698
H -0.1775 0.0916 -0.0027
H -2.9239 1.4771 0.0484
H -1.5476 -0.0915 -1.8413
C 0.0341 -1.8021 -2.5743
C 0.8159 -2.2287 -1.4653
C 1.8327 -1.3600 -1.1835
S 1.8399 -0.0248 -2.2513
C 0.4778 -0.6168 -3.0980
H -0.8062 -2.3502 -2.9721
H 0.6331 -3.1328 -0.9065
H 2.5708 -1.4327 -0.4030
H 0.0852 -0.0750 -3.9421